# Reaction energies, calculated (gas phase, 298.15 K, ±3 kJ/mol)

reaction                                                                                reaction enthalpy (kJ/mol)
CCc1cc(Cl)no1 + chlorine, ClCl -> CC(Cl)c1cc(Cl)no1 + hydrogen chloride, Cl             -112.2
CCc1cc(Cl)no1 + methane, C -> ethane, CC + Cc1cc(Cl)no1                                 9.9
CCc1cc(Cl)no1 + chlorine, ClCl -> CCc1onc(Cl)c1Cl + hydrogen chloride, Cl               -103.0
CCc1cc(Cl)no1 + nitric acid, O[N+](=O)[O-] -> CCc1onc(Cl)c1[N+](=O)[O-] + water, O      -93.7
CCc1cc(SC)no1 + chlorine, ClCl -> CCc1onc(SC)c1Cl + hydrogen chloride, Cl               -107.3
CCc1cc(SC)no1 + methane, C -> ethane, CC + CSc1cc(C)on1                                 9.7
CCc1cc(SC)no1 + nitric acid, O[N+](=O)[O-] -> CCc1onc(SC)c1[N+](=O)[O-] + water, O      -110.5
CCc1cc(SC)no1 + hydrogen peroxide, OO -> CCc1cc(S(C)=O)no1 + water, O                   -194.2
CCc1ccno1 + nitric acid, O[N+](=O)[O-] -> CCc1oncc1[N+](=O)[O-] + water, O              -109.2
CCc1ccno1 + chlorine, ClCl -> CCc1cc(Cl)no1 + hydrogen chloride, Cl                     -111.2
CCc1ccno1 + chlorine, ClCl -> CCc1oncc1Cl + hydrogen chloride, Cl                       -105.6
CCc1ccno1 + methane, C -> ethane, CC + Cc1ccno1                                         9.6
CCc1ccon1 + nitric acid, O[N+](=O)[O-] -> CCc1cc([N+](=O)[O-])on1 + water, O            -89.9
CCc1ccon1 + chlorine, ClCl -> ClCCc1ccon1 + hydrogen chloride, Cl                       -117.6
CCc1ccon1 + chlorine, ClCl -> CCc1nocc1Cl + hydrogen chloride, Cl                       -105.7
CN(C)c1cc(F)on1 + chlorine, ClCl -> CN(CCl)c1cc(F)on1 + hydrogen chloride, Cl           -133.3
CN(C)c1cc(F)on1 + nitric acid, O[N+](=O)[O-] -> CN(C)c1noc(F)c1[N+](=O)[O-] + water, O  -81.5
CN(C)c1cc(F)on1 + chlorine, ClCl -> CN(C)c1noc(F)c1Cl + hydrogen chloride, Cl           -92.4
CN(C)c1cc(S)no1 + chlorine, ClCl -> CN(CCl)c1cc(S)no1 + hydrogen chloride, Cl           -130.9
CN(C)c1cc(S)no1 + chlorine, ClCl -> CN(C)c1onc(S)c1Cl + hydrogen chloride, Cl           -96.8
CN(C)c1cc(S)no1 + nitric acid, O[N+](=O)[O-] -> CN(C)c1onc(S)c1[N+](=O)[O-] + water, O  -104.9
CN(C)c1ccno1 + nitric acid, O[N+](=O)[O-] -> CN(C)c1cc([N+](=O)[O-])no1 + water, O      -97.5
CN(C)c1ccno1 + chlorine, ClCl -> CN(C)c1oncc1Cl + hydrogen chloride, Cl                 -96.2
CN(C)c1ccno1 + chlorine, ClCl -> CN(CCl)c1ccno1 + hydrogen chloride, Cl                 -131.9
CN(C)c1ccno1 + chlorine, ClCl -> CN(C)c1cc(Cl)no1 + hydrogen chloride, Cl               -113.8
CN(C)c1ccon1 + chlorine, ClCl -> CN(CCl)c1ccon1 + hydrogen chloride, Cl                 -135.4
CN(C)c1ccon1 + chlorine, ClCl -> CN(C)c1nocc1Cl + hydrogen chloride, Cl                 -98.8
CN(C)c1ccon1 + chlorine, ClCl -> CN(C)c1cc(Cl)on1 + hydrogen chloride, Cl               -111.7
CN(C)c1ccon1 + nitric acid, O[N+](=O)[O-] -> CN(C)c1cc([N+](=O)[O-])on1 + water, O      -92.9
COC(=O)c1ccno1 + chlorine, ClCl -> COC(=O)c1oncc1Cl + hydrogen chloride, Cl             -95.9
COC(=O)c1ccno1 + nitric acid, O[N+](=O)[O-] -> COC(=O)c1cc([N+](=O)[O-])no1 + water, O  -84.8
COC(=O)c1ccno1 + chlorine, ClCl -> COC(=O)c1cc(Cl)no1 + hydrogen chloride, Cl           -107.2
COC(=O)c1ccno1 + water, O -> methanol, CO + O=C(O)c1ccno1                               23.0
COc1cc(CO)on1 + chlorine, ClCl -> COc1noc(CO)c1Cl + hydrogen chloride, Cl               -104.9
COc1cc(CO)on1 + chlorine, ClCl -> COc1cc(C(O)Cl)on1 + hydrogen chloride, Cl             -131.3
COc1cc(CO)on1 + nitric acid, O[N+](=O)[O-] -> COc1noc(CO)c1[N+](=O)[O-] + water, O      -106.1
COc1cc(CO)on1 + methane, C -> methanol, CO + COc1cc(C)on1                               7.3
COc1cc(F)on1 + chlorine, ClCl -> Fc1cc(OCCl)no1 + hydrogen chloride, Cl                 -115.5
COc1cc(F)on1 + chlorine, ClCl -> COc1noc(F)c1Cl + hydrogen chloride, Cl                 -92.1
COc1cc(F)on1 + nitric acid, O[N+](=O)[O-] -> COc1noc(F)c1[N+](=O)[O-] + water, O        -78.9
COc1cc(O)on1 + nitric acid, O[N+](=O)[O-] -> COc1noc(O)c1[N+](=O)[O-] + water, O        -119.3
COc1cc(O)on1 + chlorine, ClCl -> Oc1cc(OCCl)no1 + hydrogen chloride, Cl                 -117.2
COc1cc(O)on1 + chlorine, ClCl -> COc1noc(O)c1Cl + hydrogen chloride, Cl                 -96.6